# Reaction energies (calculated, gas phase, 298.15 K, from a machine-learned potential, ±3 kJ/mol)

| reaction | type | heat of reaction (kJ/mol) |
| --- | --- | --- |
| NC1CCCC(c2ccccc2)O1 + O[N+](=O)[O-] (nitric acid) -> NC1CCCC(c2cccc([N+](=O)[O-])c2)O1 + O (water) | nitration of the aromatic ring with nitric acid | -131 |
| NC1CCCC(c2ccccc2)O1 + ClCl (chlorine) -> NC1CCCC(c2ccc(Cl)cc2)O1 + Cl (hydrogen chloride) | chlorination of the aromatic ring | -124 |
| NC1CCCC(c2ccccc2)O1 + ClCl (chlorine) -> NC1CCCC(Cl)(c2ccccc2)O1 + Cl (hydrogen chloride) | chlorination of a saturated carbon | -142 |
| NC1CCCC(c2ccccc2)O1 + O[N+](=O)[O-] (nitric acid) -> NC1CCCC(c2ccccc2[N+](=O)[O-])O1 + O (water) | nitration of the aromatic ring with nitric acid | -120 |
| NC1CCCC(c2ccccc2)O1 + ClCl (chlorine) -> NC1CCCC(c2ccccc2Cl)O1 + Cl (hydrogen chloride) | chlorination of the aromatic ring | -126 |
| NC1CCCC(c2ccccc2)O1 + ClCl (chlorine) -> NC1CC(Cl)CC(c2ccccc2)O1 + Cl (hydrogen chloride) | chlorination of a saturated carbon | -125 |